Calculated isomers of C22H38O2 (isolated molecules, 298.15 K, from a machine-learned potential, ±0.3 kcal/mol)

{"isomer": "C[C@@H](C[C@H](C)[C@H]1[C@@H]2CCOCC[C@@]23CCOC[C@@H]13)C1CCCCC1", "delta_h_relative_to_the_lowest_isomer_listed_kcal_per_mol": 0.0}
{"isomer": "C[C@@H](C[C@H](C)[C@@H]1[C@H]2CCOCC[C@]23CCOC[C@H]13)C1CCCCC1", "delta_h_relative_to_the_lowest_isomer_listed_kcal_per_mol": 0.0}
{"isomer": "C[C@@H](C[C@H](C)[C@H]1[C@H]2CCOCC[C@@]23CCOC[C@@H]13)C1CCCCC1", "delta_h_relative_to_the_lowest_isomer_listed_kcal_per_mol": 2.2}
{"isomer": "C[C@@H](C[C@H](C)[C@H]1[C@H]2CCOCC[C@@]23CCOC[C@H]13)C1CCCCC1", "delta_h_relative_to_the_lowest_isomer_listed_kcal_per_mol": 22.5}